**Computed reaction energies (isolated molecules, 298.15 K, from a machine-learned potential, ±0.6 kcal/mol)**

| reaction | reaction enthalpy (kcal/mol) | ΔG (kcal/mol) |
| --- | --- | --- |
| COC(=O)C(O)C(=O)OC → COC(=O)C(=O)C(=O)OC + hydrogen, [H][H] | 27.8 | 19.3 |
| COC(=O)C(O)C(=O)OC + chlorine, ClCl → COC(=O)C(O)C(=O)OCCl + hydrogen chloride, Cl | -28.2 | -27.2 |
| COC(=O)C(O)C(=O)OC + chlorine, ClCl → COC(=O)C(O)(Cl)C(=O)OC + hydrogen chloride, Cl | -27.2 | -26.2 |
| COC(=O)C(O)C(=O)OC + methane, C → COC(=O)C(C)O + methyl formate, COC=O | 3.0 | 1.1 |
| COC(=O)C(O)C(=O)OC + water, O → methanol, CO + COC(=O)C(O)C(=O)O | 4.1 | 3.6 |
| COC(=O)C(O)C(=O)OC + methane, C → COC(=O)CO + methyl acetate, COC(C)=O | -0.5 | -3.3 |